# Electron affinities of radicals, computed (isolated molecules, 298.15 K, machine-learned potential, ±1.8 kJ/mol)

radical	anion	electron affinity (kJ/mol)
[NH]CC[N+](=O)[O-]	[NH-]CC[N+](=O)[O-]	151
COC(C)=NCC[O]	COC(C)=NCC[O-]	201